Bonds broken and formed, calculated (isolated molecules, 298.15 K, bond dissociation enthalpies in kcal/mol, from a machine-learned potential, ±0.5 kcal/mol)

Nc1cccc2cc[nH]c12 + OO -> Oc1cccc2cc[nH]c12 + NO; broken C-N in Nc1cccc2cc[nH]c12 103.6, O-O in OO 50.1; formed C-O in Oc1cccc2cc[nH]c12 112.0, N-O in NO 63.6; ΔH 153.7 - 175.6 = -21.9 kcal/mol